**Enthalpies of isomers (calculated, isolated molecules, 298.15 K)**

C16H27N3O (±1.3 kJ/mol):

isomer	ΔH relative to the lowest isomer listed (kJ/mol)
CCO[C@H]1CCC[C@H](NCc2cccnc2)[C@H](NC)C1	0
CCO[C@H]1CCC[C@@H](NCc2cccnc2)[C@@H](NC)C1	12
CCO[C@H]1CCC[C@H](NCc2cccnc2)[C@@H](NC)C1	12
CCO[C@H]1CCC[C@@H](NCc2cccnc2)[C@H](NC)C1	14

C6H6N2O2 (±1.9 kJ/mol):

isomer	ΔH relative to the lowest isomer listed (kJ/mol)
O=Cc1ccnc(CO)n1	0
COc1nccc(C=O)n1	4
COc1ccnc(C=O)n1	9

C7H9NO2 (±0.8 kJ/mol):

isomer	ΔH relative to the lowest isomer listed (kJ/mol)
C#CCC(=O)/N=C\COC	0
C#CCC(=O)/N=C/COC	4

C8H15NS (±0.8 kJ/mol):

isomer	ΔH relative to the lowest isomer listed (kJ/mol)
C1CN[C@H]2CCSC[C@@H]2C1	0
C1CN[C@H]2CCSC[C@H]2C1	27

C8H14N2O2S (±1 kJ/mol):

isomer	ΔH relative to the lowest isomer listed (kJ/mol)
C=C(N)N1[C@H](O)CC[C@@H]1C(=O)CS	0
C=C(N)N1[C@H](C(=O)CS)CC[C@H]1O	2

C9H14O (±0.8 kJ/mol):

isomer	ΔH relative to the lowest isomer listed (kJ/mol)
C=C/C=C(\C)C(=O)C(C)C	0
C=C/C=C(/C)C(=O)C(C)C	11

C8H14N2O3 (±1 kJ/mol):

isomer	ΔH relative to the lowest isomer listed (kJ/mol)
CN1[C@H]2COCC[C@H]2C[C@@H]1[N+](=O)[O-]	0
CN1[C@H]2COCC[C@H]2C[C@H]1[N+](=O)[O-]	9
CN1[C@H]2COCC[C@@H]2C[C@@H]1[N+](=O)[O-]	11
CN1[C@H]2COCC[C@@H]2C[C@H]1[N+](=O)[O-]	11

C11H16 (±0.9 kJ/mol):

isomer	ΔH relative to the lowest isomer listed (kJ/mol)
C=CC[C@@H]1C=C[C@H](CC)C=C1	0
C=CC[C@@H]1C=C[C@@H](CC)C=C1	1